Reaction enthalpies from bond strengths (calculated, gas phase, 298.15 K, bond dissociation enthalpies in kcal/mol, from a machine-learned potential, ±0.6 kcal/mol)

COC(=O)CC(F)(F)F + water, O → COC(=O)O + CC(F)(F)F; broken C-C in COC(=O)CC(F)(F)F 92.6, O-H in water, O 118.6; formed C-O in COC(=O)O 111.9, C-H in CC(F)(F)F 106.1; ΔH 211.2 - 218.0 = -6.8 kcal/mol

COC(=O)C1CC(OC(C)=O)C(=O)O1 + water, O → methyl hydroperoxide, COO + CC(=O)OC1CC(C=O)OC1=O; broken O-C in COC(=O)C1CC(OC(C)=O)C(=O)O1 101.3, O-H in water, O 118.6; formed O-O in methyl hydroperoxide, COO 44.1, C-H in CC(=O)OC1CC(C=O)OC1=O 91.8; ΔH 219.9 - 135.9 = 84.0 kcal/mol

C#Cc1cc(O)no1 + hydrogen fluoride, F → C#Cc1cc(F)no1 + water, O; broken C-O in C#Cc1cc(O)no1 117.3, F-H in hydrogen fluoride, F 136.3; formed C-F in C#Cc1cc(F)no1 127.2, O-H in water, O 118.6; ΔH 253.6 - 245.8 = 7.8 kcal/mol

CC(=O)C1CCN(c2ccccc2)CC1 + hydrogen peroxide, OO → OC1CCN(c2ccccc2)CC1 + acetic acid, CC(=O)O; broken C-C in CC(=O)C1CCN(c2ccccc2)CC1 82.4, O-O in hydrogen peroxide, OO 50.1; formed C-O in OC1CCN(c2ccccc2)CC1 95.9, C-O in acetic acid, CC(=O)O 109.3; ΔH 132.5 - 205.2 = -72.7 kcal/mol